# Bond lengths and angles, calculated (gas phase, atoms numbered as in the SMILES, hydrogens last)

## CC(=O)[C@H]1C=C[C@@H](C=O)C=C1

bond: length (Å)
- C1-C2: 1.505
- C2=O3: 1.210
- C2-C4: 1.537
- C4-C5: 1.502
- C5=C6: 1.333
- C6-C7: 1.502
- C7-C8: 1.521
- C8=O9: 1.204
- C7-C10: 1.501
- C10=C11: 1.333
- C11-C4: 1.499

angle: value (degrees)
- C1-C2-O3: 122.3
- C1-C2-C4: 117.5
- O3-C2-C4: 120.2
- C2-C4-C5: 109.3
- C2-C4-C11: 112.3
- C5-C4-C11: 112.1
- C4-C5-C6: 123.8
- C5-C6-C7: 123.6
- C6-C7-C8: 108.8
- C6-C7-C10: 112.2
- C8-C7-C10: 108.7
- C7-C8-O9: 124.4
- C7-C10-C11: 123.6
- C10-C11-C4: 123.9

## CC(C)(C)[C@@H](CC(F)(F)F)c1nc(OC(=O)[C@@H]2CCCSC2)c[nH]1

bond: length (Å)
- C1-C2: 1.528
- C2-C3: 1.528
- C2-C4: 1.530
- C2-C5: 1.558
- C5-C6: 1.532
- C6-C7: 1.506
- C7-F8: 1.338
- C7-F9: 1.336
- C7-F10: 1.342
- C5-C11: 1.496
- C11:N12: 1.317
- N12:C13: 1.360
- C13-O14: 1.370
- O14-C15: 1.353
- C15=O16: 1.202
- C15-C17: 1.511
- C17-C18: 1.524
- C18-C19: 1.524
- C19-C20: 1.521
- C20-S21: 1.806
- S21-C22: 1.803
- C13:C23: 1.368
- C23:N24: 1.381
- N24:C11: 1.357
- C22-C17: 1.532

angle: value (degrees)
- C1-C2-C3: 109.0
- C1-C2-C4: 108.3
- C1-C2-C5: 108.9
- C3-C2-C4: 109.2
- C3-C2-C5: 112.1
- C4-C2-C5: 109.2
- C2-C5-C6: 112.4
- C2-C5-C11: 112.9
- C6-C5-C11: 111.8
- C5-C6-C7: 113.8
- C6-C7-F8: 111.8
- C6-C7-F9: 112.9
- C6-C7-F10: 110.4
- F8-C7-F9: 107.3